Enthalpies of homolysis (calculated, gas phase, 298.15 K, ±0.5 kcal/mol):

Cc1nc([N+](=O)[O-])co1

bond: radicals formed, enthalpy of homolysis (kcal/mol)
- C-C: methyl radical ([CH3]) + O=[N+]([O-])c1co[c]n1, 116.2
- C-H: [CH2]c1nc([N+](=O)[O-])co1 + hydrogen atom ([H]), 91.6
- C-H: Cc1nc([N+](=O)[O-])[c]o1 + hydrogen atom ([H]), 123.6
- C-N: Cc1n[c]co1 + O=[N+][O-], 74.6

Cc1ncco1

- C-C: methyl radical ([CH3]) + [c]1ncco1, 113.8
- C-H: [CH2]c1ncco1 + hydrogen atom ([H]), 90.6
- C-H: Cc1n[c]co1 + hydrogen atom ([H]), 119.0
- C-H: Cc1nc[c]o1 + hydrogen atom ([H]), 121.1

Clc1coc(-c2ccccc2)n1

- C-Cl: chlorine atom ([Cl]) + [c]1coc(-c2ccccc2)n1, 100.3
- C-C: Clc1co[c]n1 + phenyl radical ([c]1ccccc1), 128.9
- C-H: Clc1[c]oc(-c2ccccc2)n1 + hydrogen atom ([H]), 123.1
- C-H: Clc1coc(-c2[c]cccc2)n1 + hydrogen atom ([H]), 113.8
- C-H: Clc1coc(-c2c[c]ccc2)n1 + hydrogen atom ([H]), 113.1
- C-H: Clc1coc(-c2cc[c]cc2)n1 + hydrogen atom ([H]), 113.0

Clc1nc(-c2ccccc2)co1

- C-Cl: chlorine atom ([Cl]) + [c]1nc(-c2ccccc2)co1, 99.6
- C-C: Clc1n[c]co1 + phenyl radical ([c]1ccccc1), 126.5
- C-H: Clc1nc(-c2[c]cccc2)co1 + hydrogen atom ([H]), 114.5
- C-H: Clc1nc(-c2c[c]ccc2)co1 + hydrogen atom ([H]), 112.8
- C-H: Clc1nc(-c2cc[c]cc2)co1 + hydrogen atom ([H]), 113.1
- C-H: Clc1nc(-c2ccccc2)[c]o1 + hydrogen atom ([H]), 121.4

Clc1nc(Br)co1

- C-Cl: chlorine atom ([Cl]) + Brc1co[c]n1, 99.6
- C-Br: Clc1n[c]co1 + bromine atom ([Br]), 85.1
- C-H: Clc1nc(Br)[c]o1 + hydrogen atom ([H]), 123.5

FC(F)(F)c1coc(C(F)(F)F)n1

- C-F: fluorine atom ([F]) + F[C](F)c1coc(C(F)(F)F)n1, 120.9
- C-C: F[C](F)F + FC(F)(F)c1n[c]co1, 114.3
- C-C: FC(F)(F)c1co[c]n1 + F[C](F)F, 110.7
- C-F: F[C](F)c1nc(C(F)(F)F)co1 + fluorine atom ([F]), 117.8
- C-H: FC(F)(F)c1[c]oc(C(F)(F)F)n1 + hydrogen atom ([H]), 123.6